# Conformers of C=CC[C@H]1[C@H]2[C@H](c3ccco3)[C@@H]12, calculated (gas phase, atoms numbered as in the SMILES, hydrogens last, ±0.4 kJ/mol)

conformer: shape | ΔE (kJ/mol)
1: C1-C2-C3-C4 -119°; C2-C3-C4-C5 -153°; C5-C6-C7-C8 -35° | 0.00
2: C1-C2-C3-C4 116°; C2-C3-C4-C5 -157°; C5-C6-C7-C8 -41° | 1.87
3: C1-C2-C3-C4 -6°; C2-C3-C4-C5 83°; C5-C6-C7-C8 -34° | 2.69